## Geometry and vibrations, computed (gas phase, Å, at the energy minimum)

### C=C[C@H](OC(=O)CC(C)(C)C)Oc1ccccc1, C15H20O3

Frequencies (harmonic, cm-1): 20, 31, 44, 58, 72, 78, 100, 127, 173, 194, 224, 234, 256, 270, 280, 294, 314, 353, 382, 389, 403, 416, 422, 447, 454, 512, 593, 603, 624, 627, 694, 706, 738, 767, 808, 845, 848, 912, 916, 928, 948, 953, 955, 962, 966, 973, 984, 999, 1002, 1011, 1018, 1048, 1058, 1069, 1104, 1127, 1155, 1171, 1198, 1219, 1238, 1252, 1277, 1288, 1311, 1327, 1330, 1347, 1363, 1371, 1391, 1404, 1410, 1435, 1478, 1481, 1485, 1488, 1490, 1494, 1513, 1514, 1520, 1535, 1640, 1652, 1704, 1784, 3024, 3029, 3032, 3059, 3100, 3102, 3103, 3108, 3115, 3119, 3120, 3123, 3150, 3184, 3186, 3191, 3205, 3212, 3215, 3246
Zero-point energy: 845 kJ/mol
Entropy at 298.15 K (vibrations below 60 cm^-1 counted as 60): 577.7 J/(mol K)
Rotational constants (GHz): 0.452, 0.378, 0.245

38
C=C[C@H](OC(=O)CC(C)(C)C)Oc1ccccc1 C15H20O3
C -0.74 -1.47 -1.67
C -0.07 1.83 1.66
H -0.31 1.47 -3.26
H -0.64 2.03 3.74
O 0.75 -1.17 0.80
C -1.35 1.09 1.27
H 1.77 -1.67 -0.92
C -2.05 -1.75 -2.06
H 1.30 3.27 0.77
H -0.40 3.49 0.32
H 3.19 -4.68 0.64
H -2.15 1.82 1.12
H -1.66 0.40 2.06
H 0.72 0.19 2.83
H 0.58 3.20 3.21
C -2.72 -0.86 -2.88
O -0.16 -2.43 -0.87
H -2.51 -2.66 -1.71
C 0.37 2.74 0.52
H 1.94 1.39 2.33
C 1.04 -2.12 -0.24
H 0.54 2.18 -0.40
C -0.10 -0.31 -2.10
C -0.80 0.57 -2.93
H -1.11 3.39 2.72
C 1.57 -3.36 0.38
C 1.49 -0.04 0.87
H -1.23 0.53 0.35
H -3.74 -1.08 -3.18
H -2.63 1.00 -3.95
H 3.49 -3.24 -0.47
C 2.81 -3.79 0.17
C 1.06 0.83 2.01
C -0.32 2.66 2.91
H 0.91 -0.08 -1.80
O 2.38 0.22 0.09
C -2.10 0.31 -3.32
H 0.88 -3.90 1.02

### CCONc1nn[nH]c1[C@H](C[C@H]1O[C@H]1C)N(C)C, C11H21N5O2

Frequencies (harmonic, cm-1): 26, 38, 43, 57, 69, 84, 90, 105, 114, 131, 165, 195, 217, 238, 244, 251, 269, 281, 311, 348, 364, 385, 395, 420, 467, 484, 506, 554, 573, 636, 693, 733, 747, 760, 798, 826, 836, 877, 910, 912, 935, 978, 1010, 1016, 1034, 1050, 1066, 1074, 1097, 1104, 1109, 1121, 1127, 1165, 1174, 1183, 1187, 1194, 1211, 1219, 1249, 1268, 1289, 1295, 1302, 1308, 1315, 1358, 1373, 1389, 1398, 1411, 1429, 1434, 1446, 1452, 1472, 1477, 1480, 1492, 1498, 1501, 1502, 1508, 1514, 1521, 1530, 1532, 1545, 1664, 2955, 2964, 2968, 3026, 3039, 3048, 3048, 3090, 3095, 3096, 3116, 3117, 3128, 3129, 3134, 3135, 3138, 3144, 3154, 3479, 3647
Zero-point energy: 878 kJ/mol
Entropy at 298.15 K (vibrations below 60 cm^-1 counted as 60): 601.8 J/(mol K)
Rotational constants (GHz): 0.412, 0.346, 0.293

39
CCONc1nn[nH]c1[C@H](C[C@H]1O[C@H]1C)N(C)C C11H21N5O2
N -2.45 -2.59 1.16
H -2.83 0.32 -2.84
O 1.12 -0.20 -2.15
H -1.16 0.44 -2.25
C 1.46 -0.62 0.28
C -1.90 -1.56 0.47
H -0.89 2.19 2.04
N -2.40 -1.19 -0.78
H 1.85 -1.41 0.92
H -0.46 1.73 3.71
C -0.66 1.34 2.71
H 4.15 -1.69 -1.81
C 3.54 -0.83 -2.07
H 1.55 2.26 1.42
N -1.76 -2.79 2.25
H -1.53 0.70 2.75
H -3.36 2.52 -1.77
H -1.69 2.65 -1.20
C 1.65 1.50 2.21
H 1.90 -1.99 -2.94
H 2.58 0.95 2.05
H 3.89 -0.44 -3.02
H 3.69 -0.06 -1.31
N 0.51 0.60 2.25
H -2.04 2.68 -2.93
H 2.22 0.15 0.16
N -0.78 -1.88 2.25
C 1.13 -1.16 -1.08
O -2.60 0.23 -0.79
C -0.81 -1.08 1.16
H -0.16 -1.78 3.04
H 0.29 -1.85 -1.13
H 1.72 2.00 3.17
C 2.10 -1.24 -2.18
C -2.33 2.24 -1.98
H -0.21 0.73 0.25
C 0.21 -0.01 0.94
H -3.33 -1.60 -0.87
C -2.19 0.74 -2.06

### CCONc1nn[nH]c1[C@H](C[C@@H]1O[C@H]1C)N(C)C, C11H21N5O2

Frequencies (harmonic, cm-1): 23, 32, 51, 54, 67, 88, 100, 101, 113, 140, 187, 214, 232, 244, 253, 260, 272, 274, 308, 347, 370, 380, 400, 424, 437, 479, 485, 550, 618, 643, 726, 734, 746, 790, 805, 821, 842, 856, 875, 930, 960, 976, 995, 1016, 1040, 1049, 1066, 1075, 1098, 1100, 1104, 1122, 1131, 1166, 1171, 1181, 1185, 1191, 1216, 1220, 1236, 1248, 1284, 1288, 1299, 1308, 1324, 1357, 1363, 1390, 1393, 1396, 1420, 1426, 1446, 1454, 1477, 1486, 1491, 1492, 1500, 1502, 1504, 1508, 1516, 1524, 1528, 1536, 1537, 1664, 2954, 2958, 2962, 3024, 3040, 3049, 3053, 3064, 3090, 3094, 3097, 3113, 3118, 3122, 3129, 3134, 3135, 3138, 3142, 3486, 3645
Zero-point energy: 878 kJ/mol
Entropy at 298.15 K (vibrations below 60 cm^-1 counted as 60): 597.7 J/(mol K)
Rotational constants (GHz): 0.482, 0.321, 0.285

39
CCONc1nn[nH]c1[C@H](C[C@@H]1O[C@H]1C)N(C)C C11H21N5O2
H 2.07 1.84 1.69
C 1.67 2.98 -2.75
N -2.87 0.61 1.38
C 0.61 -1.28 -0.44
C -1.56 -2.65 -0.08
C -2.49 -3.28 0.91
N -2.94 1.18 0.21
H 0.39 1.80 2.26
C 0.45 2.09 -2.81
H 2.34 -1.80 1.41
C -1.72 1.12 -0.38
H 2.21 2.82 -1.82
C 0.58 0.04 0.35
C -0.15 -2.38 0.23
N 1.15 -0.08 1.69
H 1.68 1.17 3.29
H 0.14 -1.09 -1.41
H -2.31 2.16 -1.94
O -0.37 2.45 -1.70
N -1.61 0.20 1.54
H -1.31 -0.25 2.38
H 1.39 4.03 -2.81
H 0.72 1.03 -2.74
C 2.44 -0.76 1.70
H 2.33 2.75 -3.58
C 1.33 1.26 2.26
H 0.20 -2.68 1.22
H 2.84 -0.73 2.71
H 1.14 0.79 -0.24
H -0.11 2.24 -3.74
H -2.02 -2.01 -0.83
C -0.83 0.49 0.47
H -3.06 -2.51 1.43
H -3.19 -3.93 0.40
H -1.93 -3.86 1.64
O -0.52 -3.49 -0.60
H 1.63 -1.59 -0.64
N -1.51 1.58 -1.69
H 3.17 -0.28 1.03

### C/C=C/CN, C4H9N

Frequencies (harmonic, cm-1): 98, 178, 211, 252, 305, 445, 494, 777, 852, 894, 978, 996, 1035, 1069, 1119, 1164, 1187, 1285, 1321, 1350, 1418, 1426, 1490, 1502, 1513, 1656, 1730, 2990, 3033, 3057, 3094, 3118, 3136, 3149, 3501, 3590
Zero-point energy: 331 kJ/mol
Entropy at 298.15 K (vibrations below 60 cm^-1 counted as 60): 326.9 J/(mol K)
Rotational constants (GHz): 18.622, 2.130, 2.073

14
C/C=C/CN C4H9N
C 0.75 0.36 0.68
H 1.56 2.19 -0.09
H -1.08 -1.48 0.70
C 1.78 1.44 0.67
C -1.33 -0.77 -0.10
C -0.31 0.32 -0.12
H -0.47 1.10 -0.86
N -1.42 -1.39 -1.42
H -2.31 -0.36 0.13
H -0.54 -1.84 -1.65
H 2.77 1.04 0.46
H -2.13 -2.11 -1.43
H 0.89 -0.44 1.40
H 1.84 1.94 1.64